Computed electron affinities of radicals (gas phase, 298.15 K, machine-learned potential, ±0.5 kcal/mol):

{"radical": "[O]Cc1nnsn1", "anion": "[O-]Cc1nnsn1", "electron_affinity_kcal_per_mol": 58.0}
{"radical": "[O]Cc1nsnc1F", "anion": "[O-]Cc1nsnc1F", "electron_affinity_kcal_per_mol": 59.4}
{"radical": "[O]N=Cc1cncn1CO", "anion": "[O-]N=Cc1cncn1CO", "electron_affinity_kcal_per_mol": 59.9}
{"radical": "[O]Cn1ccnc1", "anion": "[O-]Cn1ccnc1", "electron_affinity_kcal_per_mol": 66.5}
{"radical": "[O]Cn1ccnc1F", "anion": "[O-]Cn1ccnc1F", "electron_affinity_kcal_per_mol": 70.6}
{"radical": "[O]Cn1cncc1C=NO", "anion": "[O-]Cn1cncc1C=NO", "electron_affinity_kcal_per_mol": 71.3}
{"radical": "OCn1c(B(O)O)cnc1Cn1nnnc1C[N]c1cnccn1", "anion": "OCn1c(B(O)O)cnc1Cn1nnnc1C[N-]c1cnccn1", "electron_affinity_kcal_per_mol": 72.3}
{"radical": "[O]B(O)c1cnc(Cn2nnnc2CNc2cnccn2)n1CO", "anion": "[O-]B(O)c1cnc(Cn2nnnc2CNc2cnccn2)n1CO", "electron_affinity_kcal_per_mol": 107.2}